One bond to hydrogen stretched or pressed, calculated positions (bohr) and forces (hartree/bohr, ±0.00018). Atoms in the order of the SMILES, hydrogens last

molecule                       bond     relaxed length (bohr)  length (bohr)  force on H, away from its neighbour (hartree/bohr)  energy above the relaxed shape (hartree)
N#CC/C=C/[C@@H]1C[C@H]1C(=O)O  C8–H19   2.036                  1.791          0.1327                                              0.0144
N/C(=C\c1ccc(Cl)cc1)C1CC1      N1–H15   1.905                  1.677          0.1579                                              0.0158
CN(CF)C(=O)Cc1ccc(Cl)cc1       C14–H25  2.048                  2.253          -0.0545                                             0.0062
C=C(/C=C/CF)c1ccc(N)cc1        C1–H14   2.043                  2.246          -0.0546                                             0.0062

## N#CC/C=C/[C@@H]1C[C@H]1C(=O)O

atom  x (bohr)  y (bohr)  z (bohr)  Fx (hartree/bohr)  Fy (hartree/bohr)  Fz (hartree/bohr)
N1    2.423     -7.729    -0.878    0.0003             -0.0004            0.0003
C2    1.265     -6.412    -2.179    -0.0005            0.0006             -0.0005
C3    -0.202    -4.709    -3.786    0.0003             -0.0007            0.0000
C4    -0.945    -2.293    -2.485    -0.0001            0.0000             -0.0006
C5    -0.407    -1.712    -0.097    0.0002             0.0005             0.0007
C6    -1.149    0.679     1.151     -0.0006            0.0006             0.0001
C7    -1.624    3.039     -0.292    -0.0005            -0.0004            0.0010
C8    0.769     2.816     1.258     -0.1116            0.0173             0.0634
C9    0.873     4.276     3.630     -0.0025            0.0000             0.0006
O10   -0.916    4.762     4.955     0.0006             0.0000             0.0000
O11   3.243     5.029     4.184     0.0002             -0.0002            -0.0002
H12   -1.884    -5.718    -4.423    -0.0001            0.0000             -0.0001
H13   0.910     -4.304    -5.475    0.0000             0.0002             0.0001
H14   -2.016    -0.989    -3.643    0.0000             0.0000             0.0000
H15   0.634     -3.053    1.052     0.0000             -0.0001            0.0001
H16   -2.212    0.483     2.887     -0.0001            0.0000             -0.0001
H17   -1.380    3.021     -2.316    0.0002             0.0000             -0.0001
H18   -3.041    4.310     0.436     -0.0001            0.0000             0.0001
H19   2.317     2.585     0.387     0.1145             -0.0174            -0.0647
H20   3.128     5.952     5.754     0.0000             -0.0001            -0.0002

## N/C(=C\c1ccc(Cl)cc1)C1CC1

atom  x (bohr)  y (bohr)  z (bohr)  Fx (hartree/bohr)  Fy (hartree/bohr)  Fz (hartree/bohr)
N1    1.118     -0.006    -3.754    -0.1193            0.0610             -0.0748
C2    -0.852    0.842     -2.226    -0.0030            0.0005             -0.0004
C3    -1.255    0.102     0.179     0.0005             0.0006             -0.0013
C4    0.329     -1.602    1.679     0.0000             -0.0002            0.0008
C5    1.614     -3.672    0.649     0.0003             -0.0005            -0.0003
C6    3.108     -5.237    2.143     -0.0004            0.0005             -0.0001
C7    3.314     -4.749    4.710     -0.0001            -0.0003            -0.0002
Cl8   5.180     -6.682    6.581     -0.0001            0.0001             -0.0001
C9    2.018     -2.745    5.803     0.0003             -0.0002            0.0001
C10   0.540     -1.201    4.289     -0.0002            0.0002             -0.0006
C11   -2.568    2.619     -3.560    -0.0001            -0.0002            0.0006
C12   -3.998    4.633     -2.189    0.0004             -0.0003            0.0000
C13   -1.784    5.351     -3.820    0.0002             0.0003             -0.0001
H14   1.642     1.283     -5.055    -0.0020            -0.0006            -0.0006
H15   2.439     -0.628    -2.930    0.1237             -0.0613            0.0767
H16   -2.880    0.900     1.125     0.0001             0.0001             0.0000
H17   1.385     -4.128    -1.330    0.0003             0.0003             0.0001
H18   4.081     -6.836    1.330     0.0000             0.0000             0.0000
H19   2.175     -2.407    7.809     0.0000             0.0001             0.0003
H20   -0.468    0.362     5.137     0.0000             0.0001             0.0001
H21   -3.486    1.813     -5.201    -0.0001            -0.0001            -0.0002
H22   -5.868    5.082     -2.860    -0.0005            0.0001             -0.0001
H23   -3.745    4.774     -0.171    0.0000             0.0000             0.0001
H24   -2.144    6.298     -5.590    -0.0001            -0.0001            0.0000
H25   -0.075    5.915     -2.857    0.0000             0.0000             0.0000

## CN(CF)C(=O)Cc1ccc(Cl)cc1

atom  x (bohr)  y (bohr)  z (bohr)  Fx (hartree/bohr)  Fy (hartree/bohr)  Fz (hartree/bohr)
C1    1.732     -0.719    -6.101    0.0004             0.0000             0.0005
N2    0.257     -0.748    -3.778    0.0001             0.0005             -0.0004
C3    -0.500    -3.121    -2.828    0.0000             -0.0003            0.0002
F4    -2.684    -3.995    -4.026    -0.0001            -0.0001            -0.0001
C5    -0.775    1.486     -2.933    -0.0004            0.0000             0.0003
O6    -0.258    3.499     -3.914    0.0000             -0.0002            -0.0001
C7    -2.523    1.367     -0.658    -0.0002            0.0004             -0.0005
C8    -1.080    1.091     1.789     0.0011             0.0017             -0.0014
C9    -1.840    -0.641    3.618     0.0003             0.0000             0.0005
C10   -0.527    -0.889    5.883     -0.0003            -0.0001            -0.0001
C11   1.572     0.621     6.308     -0.0005            -0.0008            0.0002
Cl12  3.232     0.316     9.111     0.0000             0.0002             -0.0002
C13   2.367     2.367     4.516     0.0011             0.0016             -0.0011
C14   1.035     2.594     2.268     0.0148             0.0334             -0.0346
H15   2.412     1.186     -6.414    0.0000             0.0000             0.0001
H16   0.587     -1.300    -7.708    -0.0003            -0.0001            -0.0004
H17   3.326     -2.004    -5.904    -0.0001            0.0001             -0.0001
H18   0.970     -4.506    -3.204    0.0001             -0.0001            -0.0001
H19   -0.903    -3.036    -0.821    0.0000             0.0002             0.0002
H20   -3.899    -0.152    -0.853    -0.0001            -0.0001            0.0000
H21   -3.545    3.153     -0.676    0.0002             -0.0003            0.0001
H22   -3.482    -1.814    3.282     0.0000             0.0001             -0.0001
H23   -1.121    -2.236    7.296     0.0001             0.0002             0.0000
H24   4.004     3.526     4.887     0.0000             0.0001             0.0000
H25   1.704     4.090     0.722     -0.0163            -0.0363            0.0372

## C=C(/C=C/CF)c1ccc(N)cc1

atom  x (bohr)  y (bohr)  z (bohr)  Fx (hartree/bohr)  Fy (hartree/bohr)  Fz (hartree/bohr)
C1    0.476     3.590     -4.132    0.0347             0.0323             0.0173
C2    -0.223    1.568     -2.763    0.0021             0.0019             0.0014
C3    -2.095    -0.184    -3.805    -0.0003            0.0001             -0.0008
C4    -3.265    -2.036    -2.539    -0.0004            0.0002             -0.0002
C5    -5.238    -3.650    -3.720    0.0003             -0.0001            -0.0001
F6    -4.509    -6.182    -3.623    -0.0001            0.0002             0.0000
C7    0.848     1.128     -0.214    0.0000             -0.0008            -0.0003
C8    0.902     3.065     1.572     -0.0004            0.0007             0.0002
C9    1.961     2.707     3.943     0.0003             -0.0006            0.0000
C10   3.014     0.379     4.597     -0.0001            0.0004             0.0005
N11   4.182     0.039     6.939     -0.0002            0.0001             -0.0002
C12   2.974     -1.570    2.818     0.0000             -0.0002            0.0000
C13   1.898     -1.199    0.459     -0.0001            0.0000             -0.0001
H14   2.012     5.040     -3.368    -0.0374            -0.0352            -0.0185
H15   -0.338    3.944     -5.973    0.0011             0.0013             0.0000
H16   -2.591    0.121     -5.773    0.0001             0.0000             0.0003
H17   -2.834    -2.393    -0.572    0.0001             -0.0001            0.0002
H18   -5.525    -3.156    -5.698    0.0000             -0.0001            0.0002
H19   -7.029    -3.515    -2.712    0.0001             -0.0001            -0.0001
H20   0.071     4.874     1.104     0.0001             0.0000             0.0000
H21   1.971     4.237     5.299     0.0000             0.0002             0.0001
H22   4.226     -1.766    7.534     0.0001             -0.0001            0.0001
H23   3.548     1.201     8.303     0.0001             -0.0001            0.0000
H24   3.801     -3.381    3.287     0.0001             0.0001             0.0000
H25   1.896     -2.733    -0.892    0.0000             -0.0001            0.0000